Conformers, computed (isolated molecules, atoms numbered as in the SMILES, hydrogens last, machine-learned potential, ±0.4 kJ/mol)

C=C[C@@H](N/C=C\C(=O)OC)[Si](C)(C)C

conformer  shape                                                                                                                      relative energy (kJ/mol)
1          C1-C2-C3-N4 -10°; C2-C3-N4-C5 -79°; C3-N4-C5-C6 170°; C5-C6-C7-O8 0°; C6-C7-O9-C10 180°; hydrogen bond N4-H···O8 1.94 Å    0.00
2          C1-C2-C3-N4 134°; C2-C3-N4-C5 -50°; C3-N4-C5-C6 -173°; C5-C6-C7-O8 1°; C6-C7-O9-C10 -180°; hydrogen bond N4-H···O8 1.93 Å  3.50
3          C1-C2-C3-N4 -9°; C2-C3-N4-C5 78°; C3-N4-C5-C6 -169°; C5-C6-C7-O8 -1°; C6-C7-O9-C10 -180°; hydrogen bond N4-H···O8 1.96 Å   9.79

O=[N+]([O-])CN1S[C@@H]2NC[C@@H](NO)[C@@H]2[C@@H]1OCc1ccccc1

conformer  shape                                                                                                    relative energy (kJ/mol)
1          O1-N2-C4-N5 -20°; N2-C4-N5-S6 -107°; C9-C10-N11-O12 72°; C10-N11-O12-H31 -126°; C13-C14-O15-C16 164°     0.00
2          O1-N2-C4-N5 159°; N2-C4-N5-S6 -65°; C9-C10-N11-O12 -169°; C10-N11-O12-H31 -128°; C13-C14-O15-C16 -176°   1.29
3          O1-N2-C4-N5 -165°; N2-C4-N5-S6 149°; C9-C10-N11-O12 70°; C10-N11-O12-H31 -133°; C13-C14-O15-C16 178°     8.39
4          O1-N2-C4-N5 -179°; N2-C4-N5-S6 -132°; C9-C10-N11-O12 -176°; C10-N11-O12-H31 -131°; C13-C14-O15-C16 143°  9.30
5          O1-N2-C4-N5 -28°; N2-C4-N5-S6 148°; C9-C10-N11-O12 168°; C10-N11-O12-H31 120°; C13-C14-O15-C16 75°       13.82

O=[N+]([O-])CN1S[C@@H]2NC[C@@H](NO)[C@@H]2[C@H]1OCc1ccccc1

conformer  shape                                                                                                                               relative energy (kJ/mol)
1          O1-N2-C4-N5 -166°; N2-C4-N5-S6 78°; C9-C10-N11-O12 51°; C10-N11-O12-H31 130°; C13-C14-O15-C16 -78°; hydrogen bond N8-H···O3 2.22 Å  0.00
2          O1-N2-C4-N5 15°; N2-C4-N5-S6 154°; C9-C10-N11-O12 -79°; C10-N11-O12-H31 128°; C13-C14-O15-C16 -101°                                 1.80
3          O1-N2-C4-N5 -169°; N2-C4-N5-S6 153°; C9-C10-N11-O12 70°; C10-N11-O12-H31 -124°; C13-C14-O15-C16 -113°                               5.01
4          O1-N2-C4-N5 -121°; N2-C4-N5-S6 -65°; C9-C10-N11-O12 175°; C10-N11-O12-H31 126°; C13-C14-O15-C16 -72°                                5.20
5          O1-N2-C4-N5 117°; N2-C4-N5-S6 163°; C9-C10-N11-O12 -163°; C10-N11-O12-H31 -122°; C13-C14-O15-C16 -61°                               10.37

O=[N+]([O-])CN1S[C@@H]2NC[C@@H](NO)[C@H]2[C@H]1OCc1ccccc1

conformer  shape                                                                                                                                    relative energy (kJ/mol)
1          O1-N2-C4-N5 -176°; N2-C4-N5-S6 -94°; C9-C10-N11-O12 -173°; C10-N11-O12-H31 -93°; C13-C14-O15-C16 170°; hydrogen bond O12-H···O15 1.90 Å  0.00
2          O1-N2-C4-N5 34°; N2-C4-N5-S6 67°; C9-C10-N11-O12 -172°; C10-N11-O12-H31 120°; C13-C14-O15-C16 173°                                       0.15
3          O1-N2-C4-N5 29°; N2-C4-N5-S6 71°; C9-C10-N11-O12 50°; C10-N11-O12-H31 92°; C13-C14-O15-C16 -143°; hydrogen bond O12-H···O15 1.90 Å       2.77
4          O1-N2-C4-N5 -20°; N2-C4-N5-S6 -150°; C9-C10-N11-O12 49°; C10-N11-O12-H31 97°; C13-C14-O15-C16 -177°; hydrogen bond O12-H···O15 2.02 Å    12.37

N#CCC(=O)C(=O)C[SiH3]

conformer  shape                                                 relative energy (kJ/mol)
1          C2-C3-C4-O5 -1°; C3-C4-C6-O7 0°; C4-C6-C8-Si9 87°     0.00
2          C2-C3-C4-O5 -115°; C3-C4-C6-O7 18°; C4-C6-C8-Si9 86°  1.56
3          C2-C3-C4-O5 112°; C3-C4-C6-O7 -12°; C4-C6-C8-Si9 88°  2.98
4          C2-C3-C4-O5 0°; C3-C4-C6-O7 0°; C4-C6-C8-Si9 -180°    7.55

CP(C)[C@@H]1CC[C@@H]2CC[C@@H]([Si](C)(C)C)[C@@H]2O1

conformer  shape                                                                                                 relative energy (kJ/mol)
1          C1-P2-C4-C5 76°; C9-C10-Si11-C12 -53°; P2 on C4 equatorial; C8 on C7 axial; C10 on C15 equatorial     0.00
2          C1-P2-C4-C5 -172°; C9-C10-Si11-C12 -175°; P2 on C4 equatorial; C8 on C7 axial; C10 on C15 equatorial  4.44
3          C1-P2-C4-C5 -48°; C9-C10-Si11-C12 64°; P2 on C4 equatorial; C8 on C7 axial; C10 on C15 equatorial     10.41
4          C1-P2-C4-C5 71°; C9-C10-Si11-C12 59°                                                                  10.90
5          C1-P2-C4-C5 -75°; C9-C10-Si11-C12 58°                                                                 13.74